# Vibrations, calculated (isolated molecules, harmonic)

## COC(=O)[C@@H]1CO[C@@H](CCOC(C)(C)C)C1, C12H22O4

Frequencies (harmonic, cm-1): 10, 14, 24, 34, 64, 107, 121, 158, 168, 184, 203, 210, 242, 259, 271, 276, 286, 340, 344, 352, 382, 428, 459, 473, 482, 545, 593, 644, 719, 755, 768, 815, 858, 879, 923, 926, 935, 953, 958, 970, 995, 1011, 1043, 1046, 1052, 1086, 1103, 1113, 1129, 1154, 1156, 1186, 1206, 1213, 1232, 1240, 1243, 1264, 1273, 1288, 1299, 1304, 1316, 1355, 1369, 1383, 1399, 1399, 1410, 1422, 1429, 1437, 1467, 1478, 1480, 1488, 1491, 1493, 1497, 1505, 1507, 1509, 1518, 1521, 1531, 1796, 2992, 3009, 3015, 3036, 3039, 3041, 3044, 3064, 3067, 3068, 3095, 3101, 3115, 3118, 3119, 3125, 3128, 3128, 3134, 3136, 3147, 3178
Zero-point energy: 210.0 kcal/mol
Entropy at 298.15 K (vibrations below 60 cm^-1 counted as 60): 569.5 J/(mol K)
Rotational constants (GHz): 1.132, 0.203, 0.194

## COC(=O)[C@@H]1CO[C@H](CCOC(C)(C)C)C1, C12H22O4

Frequencies (harmonic, cm-1): 12, 14, 28, 29, 59, 104, 118, 150, 162, 167, 202, 220, 244, 261, 267, 279, 309, 339, 342, 352, 399, 415, 458, 461, 479, 531, 578, 666, 727, 754, 771, 820, 853, 883, 923, 925, 935, 954, 958, 966, 985, 1014, 1046, 1051, 1056, 1082, 1098, 1107, 1131, 1156, 1158, 1186, 1197, 1215, 1234, 1237, 1251, 1267, 1272, 1276, 1292, 1301, 1319, 1356, 1366, 1394, 1400, 1400, 1404, 1422, 1428, 1436, 1467, 1478, 1479, 1487, 1493, 1493, 1497, 1504, 1507, 1509, 1519, 1522, 1531, 1797, 2993, 3011, 3018, 3036, 3039, 3041, 3044, 3052, 3065, 3070, 3088, 3095, 3115, 3118, 3120, 3125, 3127, 3128, 3130, 3136, 3147, 3179
Zero-point energy: 209.9 kcal/mol
Entropy at 298.15 K (vibrations below 60 cm^-1 counted as 60): 570.6 J/(mol K)
Rotational constants (GHz): 1.589, 0.182, 0.179

## O=C(CCO)CC(=O)c1cccs1, C9H10O3S

Frequencies (harmonic, cm-1): 22, 37, 55, 66, 125, 158, 168, 179, 238, 313, 358, 433, 450, 470, 515, 526, 555, 580, 650, 687, 714, 738, 769, 802, 869, 877, 898, 934, 945, 970, 976, 1068, 1085, 1100, 1102, 1110, 1204, 1212, 1246, 1272, 1288, 1320, 1390, 1400, 1404, 1432, 1446, 1455, 1477, 1512, 1559, 1715, 1758, 3027, 3034, 3077, 3082, 3112, 3152, 3218, 3231, 3250, 3810
Zero-point energy: 111.0 kcal/mol
Entropy at 298.15 K (vibrations below 60 cm^-1 counted as 60): 476.4 J/(mol K)
Rotational constants (GHz): 1.375, 0.374, 0.339

## NC(=O)[C@@]12CCCC[C@@]1([C@H](Br)Oc1cccnn1)OCC2, C14H18BrN3O3

Frequencies (harmonic, cm-1): 14, 26, 31, 61, 95, 106, 155, 160, 178, 192, 209, 226, 248, 293, 322, 325, 354, 367, 383, 384, 399, 427, 441, 470, 517, 537, 553, 588, 613, 633, 649, 682, 687, 728, 749, 755, 780, 814, 819, 826, 851, 860, 874, 884, 939, 945, 948, 962, 1000, 1009, 1012, 1029, 1057, 1064, 1086, 1090, 1102, 1108, 1117, 1119, 1166, 1185, 1187, 1195, 1218, 1235, 1239, 1242, 1266, 1289, 1302, 1308, 1312, 1330, 1363, 1369, 1371, 1379, 1383, 1395, 1413, 1434, 1468, 1489, 1501, 1503, 1517, 1519, 1538, 1598, 1608, 1634, 1739, 3046, 3059, 3060, 3068, 3070, 3083, 3094, 3110, 3111, 3126, 3129, 3138, 3192, 3199, 3212, 3224, 3562, 3716
Zero-point energy: 199.8 kcal/mol
Entropy at 298.15 K (vibrations below 60 cm^-1 counted as 60): 577.7 J/(mol K)
Rotational constants (GHz): 0.378, 0.212, 0.177

## NC(=O)[C@@]12CCCC[C@]1([C@@H](Br)Oc1cccnn1)OCC2, C14H18BrN3O3

Frequencies (harmonic, cm-1): 21, 31, 44, 71, 85, 118, 135, 151, 168, 180, 195, 234, 244, 264, 295, 318, 338, 365, 384, 386, 388, 437, 463, 505, 530, 535, 542, 594, 612, 622, 633, 647, 700, 722, 745, 752, 791, 792, 819, 822, 856, 865, 891, 905, 942, 964, 971, 986, 1006, 1010, 1028, 1035, 1057, 1070, 1083, 1091, 1095, 1116, 1119, 1134, 1150, 1183, 1186, 1212, 1232, 1240, 1241, 1259, 1270, 1287, 1305, 1310, 1324, 1332, 1359, 1370, 1375, 1383, 1390, 1396, 1402, 1435, 1469, 1486, 1492, 1494, 1504, 1514, 1543, 1610, 1625, 1636, 1752, 3022, 3043, 3050, 3051, 3059, 3077, 3081, 3098, 3102, 3112, 3118, 3132, 3180, 3198, 3211, 3224, 3551, 3684
Zero-point energy: 199.7 kcal/mol
Entropy at 298.15 K (vibrations below 60 cm^-1 counted as 60): 579.8 J/(mol K)
Rotational constants (GHz): 0.346, 0.243, 0.197

## CC(=O)Nc1cc(CN)n[nH]1, C6H10N4O

Frequencies (harmonic, cm-1): 42, 50, 70, 92, 138, 173, 241, 272, 348, 358, 399, 470, 484, 567, 601, 628, 676, 713, 721, 784, 808, 863, 966, 995, 1002, 1018, 1056, 1060, 1076, 1160, 1172, 1184, 1262, 1294, 1327, 1400, 1410, 1433, 1468, 1481, 1500, 1514, 1543, 1564, 1650, 1659, 1745, 3022, 3060, 3068, 3140, 3160, 3272, 3502, 3590, 3648, 3662
Zero-point energy: 108.0 kcal/mol
Entropy at 298.15 K (vibrations below 60 cm^-1 counted as 60): 439.9 J/(mol K)
Rotational constants (GHz): 3.703, 0.511, 0.459